Tautomers, calculated (isolated molecules, 298.15 K, from a machine-learned potential, ±0.6 kcal/mol)

| tautomer A | tautomer B | ΔH (A to B) (kcal/mol) | ΔG (A to B) (kcal/mol) |
| --- | --- | --- | --- |
| C=CC1NC(O)=C1c1ccccc1 | C=CC1NC(=O)C1c1ccccc1 | -25.8 | -25.8 |
| C=CC1N=C(O)C1c1ccccc1 | C=CC1NC(=O)C1c1ccccc1 | -15.9 | -16.2 |